**Conformers, calculated (gas phase, atoms numbered as in the SMILES, hydrogens last, from a machine-learned potential, ±0.004 eV)**

NCNc1cccc(Cl)c1

conformer,shape,relative energy (eV)
1,H11-N1-C2-N3 -61°; N1-C2-N3-C4 -63°; C2-N3-C4-C5 160°,0.000
2,H11-N1-C2-N3 57°; N1-C2-N3-C4 -62°; C2-N3-C4-C5 -22°,0.002
3,H11-N1-C2-N3 -62°; N1-C2-N3-C4 85°; C2-N3-C4-C5 169°,0.031
4,H11-N1-C2-N3 -56°; N1-C2-N3-C4 -85°; C2-N3-C4-C5 12°,0.035
5,H11-N1-C2-N3 -167°; N1-C2-N3-C4 175°; C2-N3-C4-C5 -167°,0.049

19
NCNc1cccc(Cl)c1 conformer 1, 0.000 eV
N 0.7199 -2.3398 1.4526
C -0.5617 -2.1988 0.7910
N -0.6118 -1.4298 -0.4400
C -0.2875 -0.0806 -0.4543
C 0.0587 0.5365 -1.6644
C 0.3327 1.8922 -1.7124
C 0.2787 2.6792 -0.5646
C -0.0577 2.0580 0.6263
Cl -0.1298 2.9978 2.0816
C -0.3372 0.6997 0.7054
H 1.3841 -2.8075 0.8509
H 1.1102 -1.4358 1.6826
H -1.2612 -1.7557 1.4968
H -0.9354 -3.1921 0.5546
H -0.2884 -1.9262 -1.2535
H 0.0999 -0.0572 -2.5684
H 0.5945 2.3483 -2.6566
H 0.4931 3.7359 -0.5900
H -0.6010 0.2758 1.6624

19
NCNc1cccc(Cl)c1 conformer 2, 0.002 eV
N -1.6068 1.1490 2.0708
C -0.3824 1.7713 1.6070
N -0.0125 1.5903 0.2143
C 0.2460 0.3236 -0.2921
C 0.6184 -0.7471 0.5286
C 0.9189 -1.9840 -0.0304
C 0.8536 -2.1964 -1.4004
C 0.4770 -1.1264 -2.2027
Cl 0.3806 -1.3478 -3.9187
C 0.1731 0.1153 -1.6753
H -1.5872 0.1508 1.9091
H -2.4060 1.5160 1.5723
H 0.4369 1.4115 2.2258
H -0.4603 2.8430 1.7740
H -0.5169 2.1808 -0.4263
H 0.6874 -0.6210 1.5989
H 1.2077 -2.7982 0.6192
H 1.0827 -3.1546 -1.8391
H -0.1103 0.9240 -2.3349

19
NCNc1cccc(Cl)c1 conformer 3, 0.031 eV
N 0.6808 2.8878 -0.6479
C 1.4266 1.6713 -0.8910
N 1.3732 0.6729 0.1605
C 0.3495 -0.2520 0.2489
C 0.4664 -1.3345 1.1337
C -0.5560 -2.2580 1.2565
C -1.7273 -2.1415 0.5107
C -1.8308 -1.0707 -0.3597
Cl -3.2657 -0.8898 -1.3156
C -0.8223 -0.1257 -0.5039
H -0.3056 2.6897 -0.5492
H 0.9794 3.3031 0.2246
H 1.0749 1.2453 -1.8326
H 2.4729 1.9379 -1.0226
H 2.2559 0.3632 0.5244
H 1.3678 -1.4420 1.7226
H -0.4440 -3.0849 1.9434
H -2.5312 -2.8547 0.6016
H -0.9645 0.6825 -1.2045

19
NCNc1cccc(Cl)c1 conformer 4, 0.035 eV
N -2.7682 -1.1055 0.7201
C -1.5118 -1.7856 0.4839
N -0.3247 -1.1147 0.9772
C 0.3303 -0.1426 0.2444
C -0.2351 0.4398 -0.8959
C 0.4514 1.4325 -1.5864
C 1.7002 1.8731 -1.1731
C 2.2499 1.2856 -0.0397
Cl 3.8115 1.8021 0.5067
C 1.5917 0.2985 0.6691
H -2.8809 -0.9316 1.7099
H -2.7727 -0.2010 0.2685
H -1.4243 -1.9641 -0.5895
H -1.5565 -2.7558 0.9734
H 0.2549 -1.6388 1.6071
H -1.2022 0.1226 -1.2563
H -0.0008 1.8704 -2.4650
H 2.2359 2.6441 -1.7040
H 2.0514 -0.1288 1.5495

Cc1ccc([C@H](Cl)CCCO)cc1

conformer,shape,relative energy (eV)
1,C4-C5-C6-Cl7 59°; C5-C6-C8-C9 -179°; C6-C8-C9-C10 53°; C8-C9-C10-O11 54°; C9-C10-O11-H26 176°,0.000
2,C4-C5-C6-Cl7 -112°; C5-C6-C8-C9 -57°; C6-C8-C9-C10 -66°; C8-C9-C10-O11 68°; C9-C10-O11-H26 56°,0.004
3,C4-C5-C6-Cl7 67°; C5-C6-C8-C9 -61°; C6-C8-C9-C10 -179°; C8-C9-C10-O11 -63°; C9-C10-O11-H26 180°,0.018
4,C4-C5-C6-Cl7 -118°; C5-C6-C8-C9 -62°; C6-C8-C9-C10 177°; C8-C9-C10-O11 -61°; C9-C10-O11-H26 -64°,0.019
5,C4-C5-C6-Cl7 -119°; C5-C6-C8-C9 -62°; C6-C8-C9-C10 -180°; C8-C9-C10-O11 64°; C9-C10-O11-H26 -70°,0.027

O=C[C@H](/C=C/B(O)O)CCl

conformer,shape,relative energy (eV)
1,O1-C2-C3-C4 119°; C2-C3-C4-C5 105°; C4-C5-B6-O7 -176°; C5-B6-O7-H15 1°; C5-B6-O8-H16 -179°,0.000
2,O1-C2-C3-C4 117°; C2-C3-C4-C5 98°; C4-C5-B6-O7 163°; C5-B6-O7-H15 180°; C5-B6-O8-H16 -5°,0.016

18
O=C[C@H](/C=C/B(O)O)CCl conformer 1, 0.000 eV
O 0.2026 -0.1993 3.3866
C 0.0213 -0.7034 2.3066
C -0.7630 -0.0489 1.1827
C 0.1597 0.1304 0.0112
C 0.1416 -0.6140 -1.1005
B 1.1504 -0.3778 -2.2659
O 1.1028 -1.0650 -3.4469
O 2.1253 0.5570 -2.1075
C -1.3695 1.2545 1.6659
Cl -2.4307 1.9541 0.4148
H 0.4407 -1.6943 2.0602
H -1.5552 -0.7490 0.8999
H 0.9060 0.9137 0.1117
H -0.6241 -1.3824 -1.1790
H 0.3843 -1.6946 -3.4944
H 2.6795 0.6309 -2.8868
H -0.5997 1.9873 1.8870
H -1.9721 1.1006 2.5545

18
O=C[C@H](/C=C/B(O)O)CCl conformer 2, 0.016 eV
O -2.8710 0.5329 -1.5891
C -1.8041 0.9354 -1.1978
C -1.2368 0.6349 0.1790
C 0.0293 -0.1542 -0.0059
C 1.2631 0.3615 0.0222
B 2.5632 -0.4613 -0.2429
O 3.6994 0.2285 -0.5251
O 2.6254 -1.8253 -0.2118
C -2.2723 -0.0861 1.0184
Cl -1.6601 -0.3639 2.6700
H -1.1495 1.5456 -1.8432
H -0.9793 1.5948 0.6354
H -0.1248 -1.2090 -0.2267
H 1.3610 1.4235 0.2276
H 4.4477 -0.3553 -0.6675
H 1.8085 -2.2421 0.0609
H -2.5159 -1.0554 0.5940
H -3.1838 0.4956 1.1025

O=C[C@H](/C=C\B(O)O)CCl

conformer,shape,relative energy (eV)
1,O1-C2-C3-C4 120°; C2-C3-C4-C5 85°; C4-C5-B6-O7 168°; C5-B6-O7-H15 -2°; C5-B6-O8-H16 179°,0.000
2,O1-C2-C3-C4 102°; C2-C3-C4-C5 93°; C4-C5-B6-O7 168°; C5-B6-O7-H15 -1°; C5-B6-O8-H16 179°,0.047
3,O1-C2-C3-C4 -39°; C2-C3-C4-C5 -49°; C4-C5-B6-O7 -19°; C5-B6-O7-H15 176°; C5-B6-O8-H16 -180°,0.253

18
O=C[C@H](/C=C\B(O)O)CCl conformer 1, 0.000 eV
O 0.6544 -0.8010 -2.8953
C 0.5601 -0.7950 -1.6926
C 0.3110 0.4592 -0.8713
C -0.9759 0.2715 -0.1138
C -1.1215 -0.3442 1.0695
B 0.0053 -0.9506 1.9594
O -0.2167 -1.3399 3.2501
O 1.2648 -1.1252 1.4639
C 0.2763 1.6721 -1.7766
Cl 0.0748 3.1640 -0.8158
H 0.6393 -1.7206 -1.1010
H 1.1389 0.5331 -0.1650
H -1.8557 0.6550 -0.6227
H -2.1403 -0.3980 1.4433
H -1.1095 -1.1784 3.5534
H 1.8513 -1.4972 2.1269
H 1.1983 1.7723 -2.3383
H -0.5547 1.6229 -2.4741

18
O=C[C@H](/C=C\B(O)O)CCl conformer 2, 0.047 eV
O -1.5694 1.7135 1.9814
C -1.2002 1.2845 0.9178
C 0.1970 0.7376 0.6644
C 0.0668 -0.7635 0.6817
C -0.1392 -1.5625 -0.3770
B -0.2591 -1.1418 -1.8751
O -0.2359 -2.0595 -2.8868
O -0.4043 0.1683 -2.2218
C 1.1770 1.1957 1.7254
Cl 1.5625 2.9250 1.5255
H -1.8823 1.2145 0.0551
H 0.5100 1.0714 -0.3228
H 0.1110 -1.2059 1.6735
H -0.2205 -2.6221 -0.1487
H -0.1264 -2.9613 -2.5875
H -0.4565 0.2752 -3.1745
H 2.1144 0.6531 1.6501
H 0.7551 1.0780 2.7194

18
O=C[C@H](/C=C\B(O)O)CCl conformer 3, 0.253 eV
O -0.2512 2.2708 -0.7977
C -0.9162 1.4841 -0.1722
C -0.4131 0.7675 1.0723
C 1.0338 0.3394 1.0042
C 1.6349 -0.3175 0.0018
B 1.0347 -0.7468 -1.3686
O -0.3257 -0.8116 -1.5282
O 1.9273 -1.0708 -2.3476
C -1.2839 -0.4247 1.4518
Cl -2.9491 0.0862 1.8694
H -1.9638 1.2806 -0.4456
H -0.5116 1.5063 1.8735
H 1.6187 0.5801 1.8848
H 2.6869 -0.5399 0.1452
H -0.6233 -1.0183 -2.4151
H 1.5476 -1.3311 -3.1873
H -1.3596 -1.1295 0.6305
H -0.8862 -0.9249 2.3288

CN(c1cnc2nonc2n1)[C@@H]1CC[C@@H](C[C@H]2CCOCS2)CC1

conformer,shape,relative energy (eV)
1,C1-N2-C3-C4 -8°; C1-N2-C12-C13 -106°; C14-C15-C16-C17 -56°; C15-C16-C17-C18 -179°; N2 on C12 equatorial; C16 on C15 equatorial; C16 on C17 equatorial,0.000
2,C1-N2-C3-C4 -172°; C1-N2-C12-C13 76°; C14-C15-C16-C17 -177°; C15-C16-C17-C18 148°; N2 on C12 equatorial; C16 on C15 equatorial; C16 on C17 equatorial,0.004
3,C1-N2-C3-C4 -174°; C1-N2-C12-C13 -114°; C14-C15-C16-C17 -58°; C15-C16-C17-C18 -177°; N2 on C12 equatorial; C16 on C15 equatorial; C16 on C17 equatorial,0.007
4,C1-N2-C3-C4 177°; C1-N2-C12-C13 -115°; C14-C15-C16-C17 179°; C15-C16-C17-C18 59°; N2 on C12 equatorial; C16 on C15 equatorial; C16 on C17 equatorial,0.054
5,C1-N2-C3-C4 174°; C1-N2-C12-C13 -114°; C14-C15-C16-C17 -140°; C15-C16-C17-C18 176°; N2 on C12 equatorial; C16 on C15 equatorial; C16 on C17 equatorial,0.094

C=C(CO/C=C/C#CC)[C@H]1CO1

conformer,shape,relative energy (eV)
1,C1-C2-C3-O4 141°; C2-C3-O4-C5 -73°; C3-O4-C5-C6 0°; C1-C2-C10-C11 -71°,0.000
2,C1-C2-C3-O4 -123°; C2-C3-O4-C5 -178°; C3-O4-C5-C6 -1°; C1-C2-C10-C11 -72°,0.013
3,C1-C2-C3-O4 127°; C2-C3-O4-C5 -66°; C3-O4-C5-C6 167°; C1-C2-C10-C11 -71°,0.028
4,C1-C2-C3-O4 0°; C2-C3-O4-C5 -179°; C3-O4-C5-C6 0°; C1-C2-C10-C11 -72°,0.041
5,C1-C2-C3-O4 -122°; C2-C3-O4-C5 70°; C3-O4-C5-C6 -170°; C1-C2-C10-C11 -71°,0.061